Conformers, computed (isolated molecules, atoms numbered as in the SMILES, hydrogens last, ±0.4 kJ/mol):

**c1cnc(SC[C@@]23SCCCC[C@H]2COCS3)cn1**

conformer,shape,relative energy (kJ/mol)
1,N3-C4-S5-C6 -2°; C4-S5-C6-C7 -112°; S5-C6-C7-S8 -61°; C6 on C7 axial; S8 on C7 equatorial; C12 on C13 equatorial,0.0
2,N3-C4-S5-C6 3°; C4-S5-C6-C7 113°; S5-C6-C7-S8 49°; C6 on C7 axial; S8 on C7 equatorial; C12 on C13 equatorial,1.9
3,N3-C4-S5-C6 5°; C4-S5-C6-C7 177°; S5-C6-C7-S8 47°; C6 on C7 axial; S8 on C7 equatorial; C12 on C13 equatorial,4.8
4,N3-C4-S5-C6 14°; C4-S5-C6-C7 98°; S5-C6-C7-S8 -65°; C6 on C7 axial; S8 on C7 equatorial; C12 on C13 equatorial,4.9
5,N3-C4-S5-C6 0°; C4-S5-C6-C7 -171°; S5-C6-C7-S8 -64°; C6 on C7 axial; S8 on C7 equatorial; C12 on C13 equatorial,7.6

**c1cnc(SCc2ncco2)nn1**

conformer,shape,relative energy (kJ/mol)
1,N3-C4-S5-C6 -175°; C4-S5-C6-C7 92°; S5-C6-C7-N8 109°,0.0
2,N3-C4-S5-C6 -180°; C4-S5-C6-C7 -176°; S5-C6-C7-N8 -103°,1.3
3,N3-C4-S5-C6 13°; C4-S5-C6-C7 83°; S5-C6-C7-N8 -102°,2.9
4,N3-C4-S5-C6 170°; C4-S5-C6-C7 -90°; S5-C6-C7-N8 98°,4.1
5,N3-C4-S5-C6 1°; C4-S5-C6-C7 177°; S5-C6-C7-N8 104°,4.2

**c1cnc(Sc2cnnc3cc[nH]c23)nn1**

conformer,shape,relative energy (kJ/mol)
1,N3-C4-S5-C6 161°; C4-S5-C6-C7 -135°; hydrogen bond N13-H···N15 2.12 Å,0.0
2,N3-C4-S5-C6 1°; C4-S5-C6-C7 105°,2.1